# Vibrations, computed (isolated molecules, harmonic)

## O=S(=O)(N[C@@H]1SCC[C@@H]2NCCC[C@@H](O)C[C@H]21)c1cnon1, C12H20N4O4S2

Vibrational wavenumbers, cm⁻¹: 22, 29, 35, 60, 75, 88, 98, 158, 169, 196, 199, 203, 240, 264, 272, 277, 302, 326, 337, 344, 368, 374, 402, 423, 447, 483, 495, 506, 525, 541, 560, 632, 637, 639, 651, 696, 714, 749, 782, 788, 803, 810, 854, 866, 874, 892, 898, 915, 921, 936, 952, 977, 1000, 1025, 1032, 1040, 1050, 1062, 1078, 1088, 1118, 1123, 1138, 1155, 1160, 1166, 1178, 1207, 1215, 1230, 1234, 1250, 1269, 1282, 1316, 1323, 1327, 1346, 1354, 1359, 1370, 1376, 1382, 1392, 1394, 1408, 1413, 1416, 1424, 1439, 1469, 1472, 1477, 1478, 1486, 1493, 1494, 1502, 1514, 1565, 2997, 3019, 3022, 3027, 3034, 3038, 3041, 3045, 3054, 3057, 3074, 3077, 3082, 3092, 3098, 3113, 3285, 3536, 3557, 3562
Zero-point energy: 9.342 eV
Entropy at 298.15 K (vibrations below 60 cm^-1 counted as 60): 607.4 J/(mol K)
Rotational constants (GHz): 0.468, 0.156, 0.131

## O=S(=O)(N[C@@H]1SCC[C@H]2NCCC[C@@H](O)C[C@@H]12)c1cnon1, C12H20N4O4S2

Vibrational wavenumbers, cm⁻¹: 32, 37, 63, 70, 87, 103, 137, 162, 163, 175, 197, 222, 235, 268, 272, 302, 322, 325, 339, 361, 370, 397, 408, 430, 440, 466, 483, 520, 536, 554, 577, 631, 640, 649, 698, 706, 726, 746, 777, 811, 831, 858, 861, 875, 883, 895, 911, 920, 922, 932, 949, 960, 977, 1000, 1013, 1032, 1052, 1054, 1072, 1100, 1107, 1112, 1137, 1150, 1161, 1165, 1189, 1208, 1214, 1224, 1247, 1262, 1277, 1280, 1305, 1320, 1329, 1343, 1361, 1366, 1368, 1374, 1386, 1390, 1395, 1405, 1407, 1422, 1432, 1442, 1468, 1476, 1478, 1481, 1490, 1505, 1508, 1510, 1528, 1568, 2977, 3011, 3020, 3027, 3032, 3040, 3046, 3047, 3063, 3073, 3083, 3086, 3087, 3109, 3114, 3122, 3260, 3439, 3526, 3548
Zero-point energy: 9.363 eV
Entropy at 298.15 K (vibrations below 60 cm^-1 counted as 60): 596.8 J/(mol K)
Rotational constants (GHz): 0.379, 0.198, 0.176

## O=S(=O)(N[C@@H]1c2ccncc2S[C@@H]1CCO)c1nnon1, C10H11N5O4S2

Vibrational wavenumbers, cm⁻¹: 22, 33, 36, 47, 73, 93, 103, 138, 143, 172, 199, 228, 253, 274, 278, 316, 331, 344, 359, 391, 405, 424, 449, 485, 516, 541, 551, 588, 627, 650, 656, 672, 722, 741, 750, 756, 774, 812, 836, 863, 934, 937, 944, 980, 986, 1005, 1037, 1042, 1057, 1065, 1092, 1105, 1130, 1154, 1174, 1195, 1208, 1217, 1242, 1246, 1263, 1271, 1290, 1318, 1330, 1355, 1378, 1395, 1433, 1435, 1442, 1456, 1469, 1498, 1524, 1536, 1546, 1609, 1630, 3035, 3041, 3046, 3086, 3094, 3107, 3178, 3182, 3204, 3311, 3845
Zero-point energy: 6.243 eV
Entropy at 298.15 K (vibrations below 60 cm^-1 counted as 60): 585.2 J/(mol K)
Rotational constants (GHz): 0.452, 0.189, 0.170

## O=S(=O)(N/C=C\c1nnc(CCO)o1)[C@@]12CCCC[C@@H]1SCCC2, C15H23N3O4S2

Vibrational wavenumbers, cm⁻¹: 16, 25, 33, 58, 69, 78, 101, 115, 134, 148, 166, 180, 188, 216, 221, 244, 248, 271, 278, 293, 307, 341, 344, 363, 379, 388, 442, 466, 476, 490, 498, 512, 533, 547, 573, 587, 620, 665, 673, 688, 699, 705, 727, 737, 770, 774, 781, 834, 857, 864, 880, 896, 914, 931, 935, 949, 962, 988, 996, 1005, 1015, 1035, 1056, 1074, 1077, 1089, 1094, 1106, 1109, 1131, 1143, 1150, 1162, 1180, 1194, 1212, 1218, 1227, 1245, 1255, 1263, 1279, 1284, 1305, 1311, 1316, 1331, 1349, 1363, 1371, 1379, 1388, 1398, 1400, 1403, 1405, 1408, 1416, 1444, 1475, 1480, 1491, 1492, 1496, 1500, 1505, 1506, 1510, 1513, 1584, 1629, 1682, 3032, 3033, 3038, 3043, 3048, 3051, 3051, 3052, 3059, 3061, 3084, 3092, 3095, 3097, 3099, 3104, 3115, 3116, 3121, 3220, 3245, 3411, 3778
Zero-point energy: 10.580 eV
Entropy at 298.15 K (vibrations below 60 cm^-1 counted as 60): 654.0 J/(mol K)
Rotational constants (GHz): 0.358, 0.123, 0.109